## Enthalpies of isomers of C13H20S (computed, isolated molecules, 298.15 K, ±0.01 eV)

{"isomer": "CC(C)(C)[C@@H]1CC[C@@H](c2cccs2)C1", "enthalpy_above_the_lowest_of_these_ev": 0.021}
{"isomer": "CC(C)(C)[C@@H]1CC[C@H](c2cccs2)C1", "enthalpy_above_the_lowest_of_these_ev": 0.000}